Conformers, computed (isolated molecules, atoms numbered as in the SMILES, hydrogens last, from a machine-learned potential, ±0.004 eV)

COCCC[C@@H](N)Br

| conformer | shape | relative energy (eV) |
| --- | --- | --- |
| 1 | C1-O2-C3-C4 -171°; O2-C3-C4-C5 82°; C3-C4-C5-C6 -60°; C4-C5-C6-N7 -39°; C5-C6-N7-H19 -173°; hydrogen bond N7-H···O2 2.04 Å | 0.000 |
| 2 | C1-O2-C3-C4 -180°; O2-C3-C4-C5 61°; C3-C4-C5-C6 -178°; C4-C5-C6-N7 173°; C5-C6-N7-H19 179° | 0.006 |
| 3 | C1-O2-C3-C4 179°; O2-C3-C4-C5 53°; C3-C4-C5-C6 53°; C4-C5-C6-N7 58°; C5-C6-N7-H19 179° | 0.016 |
| 4 | C1-O2-C3-C4 -180°; O2-C3-C4-C5 62°; C3-C4-C5-C6 178°; C4-C5-C6-N7 65°; C5-C6-N7-H19 180° | 0.017 |
| 5 | C1-O2-C3-C4 -180°; O2-C3-C4-C5 -62°; C3-C4-C5-C6 -175°; C4-C5-C6-N7 174°; C5-C6-N7-H19 179° | 0.023 |

COCCC[C@@H]([SiH3])Br

| conformer | shape | relative energy (eV) |
| --- | --- | --- |
| 1 | C1-O2-C3-C4 -179°; O2-C3-C4-C5 -54°; C3-C4-C5-C6 -53°; C4-C5-C6-Si7 -178° | 0.000 |
| 2 | C1-O2-C3-C4 -180°; O2-C3-C4-C5 62°; C3-C4-C5-C6 -179°; C4-C5-C6-Si7 176° | 0.015 |
| 3 | C1-O2-C3-C4 180°; O2-C3-C4-C5 -63°; C3-C4-C5-C6 -178°; C4-C5-C6-Si7 -55° | 0.039 |
| 4 | C1-O2-C3-C4 178°; O2-C3-C4-C5 60°; C3-C4-C5-C6 -82°; C4-C5-C6-Si7 173° | 0.046 |
| 5 | C1-O2-C3-C4 179°; O2-C3-C4-C5 -63°; C3-C4-C5-C6 176°; C4-C5-C6-Si7 69° | 0.060 |

COc1ccc([C@@H](Br)CCC(C)=O)cc1

| conformer | shape | relative energy (eV) |
| --- | --- | --- |
| 1 | C1-O2-C3-C4 180°; C5-C6-C7-Br8 -65°; C6-C7-C9-C10 178°; C7-C9-C10-C11 -64°; C9-C10-C11-C12 171° | 0.000 |
| 2 | C1-O2-C3-C4 179°; C5-C6-C7-Br8 -62°; C6-C7-C9-C10 53°; C7-C9-C10-C11 62°; C9-C10-C11-C12 -169° | 0.004 |
| 3 | C1-O2-C3-C4 0°; C5-C6-C7-Br8 -64°; C6-C7-C9-C10 178°; C7-C9-C10-C11 -64°; C9-C10-C11-C12 170° | 0.010 |
| 4 | C1-O2-C3-C4 -180°; C5-C6-C7-Br8 123°; C6-C7-C9-C10 53°; C7-C9-C10-C11 61°; C9-C10-C11-C12 -169° | 0.012 |
| 5 | C1-O2-C3-C4 180°; C5-C6-C7-Br8 110°; C6-C7-C9-C10 56°; C7-C9-C10-C11 -89°; C9-C10-C11-C12 135° | 0.033 |

COc1ccc([C@@H](Br)CCC(F)(F)F)cc1

| conformer | shape | relative energy (eV) |
| --- | --- | --- |
| 1 | C1-O2-C3-C4 -2°; C5-C6-C7-Br8 111°; C6-C7-C9-C10 60°; C7-C9-C10-C11 179°; C9-C10-C11-F12 60° | 0.000 |
| 2 | C1-O2-C3-C4 178°; C5-C6-C7-Br8 -69°; C6-C7-C9-C10 175°; C7-C9-C10-C11 -175°; C9-C10-C11-F12 -179° | 0.002 |
| 3 | C1-O2-C3-C4 -179°; C5-C6-C7-Br8 111°; C6-C7-C9-C10 61°; C7-C9-C10-C11 179°; C9-C10-C11-F12 -60° | 0.005 |
| 4 | C1-O2-C3-C4 179°; C5-C6-C7-Br8 -66°; C6-C7-C9-C10 58°; C7-C9-C10-C11 72°; C9-C10-C11-F12 -66° | 0.007 |
| 5 | C1-O2-C3-C4 0°; C5-C6-C7-Br8 -75°; C6-C7-C9-C10 173°; C7-C9-C10-C11 -179°; C9-C10-C11-F12 59° | 0.010 |

COc1ccc([C@@H](Br)CCC(N)=O)cc1

| conformer | shape | relative energy (eV) |
| --- | --- | --- |
| 1 | C1-O2-C3-C4 0°; C5-C6-C7-Br8 118°; C6-C7-C9-C10 178°; C7-C9-C10-C11 -61°; C9-C10-C11-N12 161° | 0.000 |
| 2 | C1-O2-C3-C4 -180°; C5-C6-C7-Br8 118°; C6-C7-C9-C10 178°; C7-C9-C10-C11 -60°; C9-C10-C11-N12 158° | 0.010 |
| 3 | C1-O2-C3-C4 -179°; C5-C6-C7-Br8 123°; C6-C7-C9-C10 54°; C7-C9-C10-C11 60°; C9-C10-C11-N12 -160° | 0.020 |
| 4 | C1-O2-C3-C4 -178°; C5-C6-C7-Br8 112°; C6-C7-C9-C10 57°; C7-C9-C10-C11 -85°; C9-C10-C11-N12 131° | 0.034 |
| 5 | C1-O2-C3-C4 -1°; C5-C6-C7-Br8 114°; C6-C7-C9-C10 56°; C7-C9-C10-C11 -87°; C9-C10-C11-N12 130° | 0.042 |